Relaxed molecules, computed positions (bohr). Atoms in no particular order

O1: at (-0.140, -0.019, 4.145)
H2: at (2.473, -4.133, -3.126)
H3: at (2.418, 0.536, -2.744)
H4: at (1.683, 3.726, 0.547)
C5: at (-0.111, -2.242, 2.637)
C6: at (0.879, -0.460, -1.829)
H7: at (-0.273, 6.173, 0.997)
H8: at (-0.802, -4.271, -2.079)
H9: at (0.468, -3.769, 3.890)
H10: at (-3.227, -0.020, -2.643)
H11: at (3.652, -1.967, 0.929)
C12: at (-1.792, 3.287, -1.054)
C13: at (-1.576, 0.893, -1.862)
N14: at (0.205, 4.721, -0.127)
H15: at (-0.935, 1.264, 3.136)
C16: at (1.670, -2.035, 0.438)
H17: at (-3.573, 4.279, -1.192)
C18: at (0.989, -3.289, -2.013)
H19: at (-2.012, -2.672, 1.951)

Bonds of each atom but hydrogen, with their lengths:
O1: C5 2.686, H15 1.816
C5: O1 2.686, H9 2.058, C16 2.837, H19 2.066
C6: H3 2.049, C13 2.803, C16 2.872, C18 2.837
C12: C13 2.536, N14 2.627, H17 2.043
C13: C6 2.803, H10 2.042, C12 2.536
N14: H4 1.905, H7 1.897, C12 2.627
C16: C5 2.837, C6 2.872, H11 2.043, C18 2.836
C18: H2 2.038, C6 2.837, H8 2.044, C16 2.836

Double bond: C12=C13

SMILES: N/C=C\[C@@H]1C[C@@H]1CO

Atoms in the order of the SMILES: N14, C12, C13, C6, C18, C16, C5, O1

C1: at (0.863, 0.893, 0.731)
H2: at (4.399, 2.678, -0.149)
F3: at (6.023, 0.095, -3.838)
H4: at (-0.418, 2.295, -0.007)
C5: at (3.512, 0.822, -0.247)
H6: at (-6.559, -1.851, 1.713)
O7: at (-3.908, 0.927, 2.465)
H8: at (1.301, -2.170, 3.303)
H9: at (-6.695, 1.012, -0.060)
H10: at (-4.314, -1.271, -0.751)
H11: at (4.677, -0.494, 0.825)
C12: at (0.094, -0.739, 2.481)
O13: at (-2.240, -0.935, 3.550)
C14: at (-5.453, -0.417, 0.736)
C15: at (3.646, 0.009, -2.975)
F16: at (2.816, -2.355, -3.302)
F17: at (2.253, 1.501, -4.472)

Bonds of each atom but hydrogen, with their lengths:
C1: H4 2.037, C5 2.825, C12 2.513
F3: C15 2.530
C5: C1 2.825, H2 2.059, H11 2.059, C15 2.850
O7: O13 2.725, C14 2.680
C12: C1 2.513, H8 2.045, O13 2.575
O13: O7 2.725, C12 2.575
C14: H6 2.058, O7 2.680, H9 2.054, H10 2.059
C15: F3 2.530, C5 2.850, F16 2.527, F17 2.531
F16: C15 2.527
F17: C15 2.531

Double bond: C1=C12

SMILES: COO/C=C/CC(F)(F)F

Atoms in the order of the SMILES: C14, O7, O13, C12, C1, C5, C15, F16, F3, F17

C1: at (0.796, 1.105, 1.148)
H2: at (6.193, -1.941, 2.877)
O3: at (-0.932, -0.648, -2.674)
H4: at (-2.307, -5.456, -4.067)
H5: at (-5.620, -4.722, -4.267)
C6: at (-3.102, 2.716, -1.325)
C7: at (2.816, -0.595, 1.032)
H8: at (-5.877, 2.542, -4.581)
N9: at (6.282, 0.968, 6.955)
C10: at (-4.261, 1.814, -3.590)
C11: at (4.380, 1.016, 4.940)
C12: at (-2.874, -0.223, -4.294)
C13: at (0.607, 2.758, 3.205)
H14: at (-4.113, -6.497, -6.725)
O15: at (6.009, 2.437, 8.716)
C16: at (2.399, 2.724, 5.111)
H17: at (2.282, 3.979, 6.712)
C18: at (4.619, -0.647, 2.933)
H19: at (-0.954, 4.068, 3.321)
C20: at (-3.879, -5.018, -5.320)
H21: at (-3.682, 4.317, -0.215)
O22: at (-5.521, -1.306, -8.245)
C23: at (-1.095, 1.172, -0.840)
O24: at (8.024, -0.536, 6.748)
H25: at (2.974, -1.870, -0.553)
S26: at (-3.167, -2.157, -7.011)

Bonds of each atom but hydrogen, with their lengths:
C1: C7 2.643, C13 2.646, C23 2.745
O3: C12 2.564, C23 2.589
C6: C10 2.699, H21 2.033, C23 2.578
C7: C1 2.643, C18 2.621, H25 2.040
N9: C11 2.771, O15 2.309, O24 2.311
C10: C6 2.699, H8 2.031, C12 2.563
C11: N9 2.771, C16 2.621, C18 2.617
C12: O3 2.564, C10 2.563, S26 3.348
C13: C1 2.646, C16 2.616, H19 2.041
O15: N9 2.309
C16: C11 2.621, C13 2.616, H17 2.038
C18: H2 2.038, C7 2.621, C11 2.617
C20: H4 2.057, H5 2.056, H14 2.053, S26 3.399
O22: S26 2.791
C23: C1 2.745, O3 2.589, C6 2.578
O24: N9 2.311
S26: C12 3.348, C20 3.399, O22 2.791

Double bonds: N9=O24, O22=S26
Aromatic bonds: C1:C7, C1:C13, O3:C12, O3:C23, C6:C10, C6:C23, C7:C18, C10:C12, C11:C16, C11:C18, C13:C16

SMILES: C[S@@](=O)c1ccc(-c2ccc([N+](=O)[O-])cc2)o1

Atoms in the order of the SMILES: C20, S26, O22, C12, C10, C6, C23, C1, C13, C16, C11, N9, O24, O15, C18, C7, O3

C1: at (-0.554, 1.198, -5.843)
H2: at (-7.013, -5.067, -3.110)
O3: at (-4.910, -4.276, -7.277)
C4: at (-1.186, -3.428, -4.813)
H5: at (0.771, 6.338, 2.893)
H6: at (-0.550, 4.165, 0.741)
H7: at (-2.387, 0.605, 5.082)
N8: at (-5.141, -4.773, -3.023)
H9: at (1.265, 0.841, -6.735)
C10: at (-3.915, -4.201, -5.204)
H11: at (-4.318, -4.385, -1.350)
H12: at (4.536, 4.368, 7.090)
C13: at (1.139, 4.603, 1.841)
H14: at (-0.311, -4.712, -3.465)
O15: at (-1.354, -2.609, 0.815)
H16: at (2.861, -2.557, 3.373)
O17: at (1.016, -0.486, -2.001)
Si18: at (1.950, 1.966, 4.034)
C19: at (0.581, -1.493, 0.287)
H20: at (-2.027, 1.041, -7.273)
H21: at (6.442, 3.149, 4.644)
C22: at (2.669, -0.961, 2.085)
H23: at (-0.559, 3.109, -5.080)
H24: at (-1.314, 2.925, 7.233)
H25: at (-0.206, -3.576, -6.613)
C26: at (4.851, 2.726, 5.885)
H27: at (4.433, -0.668, 1.065)
H28: at (2.673, 4.974, 0.514)
H29: at (5.392, 1.150, 7.098)
H30: at (-2.768, -0.270, -2.773)
H31: at (-0.272, -0.229, 7.511)
C32: at (-0.758, 1.253, 6.164)
C33: at (-1.036, -0.720, -3.791)

Bonds of each atom but hydrogen, with their lengths:
C1: H9 2.057, H20 2.059, H23 2.058, C33 2.850
O3: C10 2.301
C4: C10 2.863, H14 2.057, H25 2.055, C33 2.898
N8: H2 1.897, C10 2.567, H11 1.904
C10: O3 2.301, C4 2.863, N8 2.567
C13: H5 2.062, H6 2.063, Si18 3.524, H28 2.062
O15: C19 2.295
O17: C19 2.537, C33 2.733
Si18: C13 3.524, C22 3.589, C26 3.524, C32 3.518
C19: O15 2.295, O17 2.537, C22 2.806
C22: H16 2.060, Si18 3.589, C19 2.806, H27 2.059
C26: H12 2.061, Si18 3.524, H21 2.062, H29 2.061
C32: H7 2.060, Si18 3.518, H24 2.061, H31 2.061
C33: C1 2.850, C4 2.898, O17 2.733, H30 2.059

Double bonds: O3=C10, O15=C19

SMILES: C[C@@H](CC(N)=O)OC(=O)C[Si](C)(C)C

Atoms in the order of the SMILES: C1, C33, C4, C10, N8, O3, O17, C19, O15, C22, Si18, C26, C13, C32

C1: at (0.124, 3.317, 0.587)
H2: at (-5.340, -6.147, 0.728)
H3: at (3.657, 4.261, -0.596)
H4: at (-3.541, 1.759, 1.087)
C5: at (3.203, 0.461, -0.944)
C6: at (-1.558, 1.451, 0.762)
N7: at (-0.765, -1.100, 0.515)
H8: at (4.976, 0.245, -1.918)
C9: at (-4.007, -4.654, 0.623)
C10: at (1.557, -1.439, -0.788)
C11: at (-2.476, -2.966, 0.556)
H12: at (-0.434, 5.266, 0.773)
N13: at (2.724, 2.819, 0.219)
H14: at (1.880, -3.270, -1.609)

Bonds of each atom but hydrogen, with their lengths:
C1: C6 2.518, H12 2.036, N13 2.673
C5: H8 2.034, C10 2.519, N13 2.672
C6: C1 2.518, H4 2.033, N7 2.683
N7: C6 2.683, C10 2.684, C11 2.532
C9: H2 2.004, C11 2.280
C10: C5 2.519, N7 2.684, H14 2.032
C11: N7 2.532, C9 2.280
N13: C1 2.673, H3 1.901, C5 2.672

Double bonds: C1=C6, C5=C10
Triple bond: C9#C11

SMILES: C#CN1C=CNC=C1

Atoms in the order of the SMILES: C9, C11, N7, C6, C1, N13, C5, C10

H1: at (0.193, 2.212, -5.237)
H2: at (-3.394, -1.928, -0.617)
H3: at (1.281, -1.159, 6.752)
H4: at (3.336, 4.347, -2.479)
C5: at (-4.517, -1.032, -2.087)
C6: at (-2.969, 0.144, -4.130)
O7: at (0.542, -3.302, 1.391)
H8: at (2.534, 4.842, 0.845)
C9: at (2.137, -2.634, 5.603)
C10: at (2.587, 0.866, -0.321)
F11: at (-6.073, -2.805, -3.103)
H12: at (-3.619, -0.168, -6.042)
H13: at (4.150, -2.661, 6.021)
C14: at (1.729, -2.044, 2.866)
H15: at (3.540, -0.366, -1.636)
C16: at (-0.878, 1.468, -3.656)
C17: at (0.109, 2.009, -1.101)
F18: at (-6.039, 0.727, -0.954)
C19: at (2.450, 3.627, -0.787)
H20: at (1.293, -4.447, 6.042)
H21: at (-1.266, 2.155, 0.404)
O22: at (2.874, 0.155, 2.230)

Bonds of each atom but hydrogen, with their lengths:
C5: H2 2.055, C6 2.820, F11 2.568, F18 2.587
C6: C5 2.820, H12 2.043, C16 2.520
O7: C14 2.273
C9: H3 2.056, H13 2.056, C14 2.829, H20 2.047
C10: H15 2.038, C17 2.838, C19 2.803, O22 2.664
F11: C5 2.568
C14: O7 2.273, C9 2.829, O22 2.560
C16: H1 2.049, C6 2.520, C17 2.792
C17: C10 2.838, C16 2.792, C19 2.863, H21 2.044
F18: C5 2.587
C19: H4 2.041, H8 2.036, C10 2.803, C17 2.863
O22: C10 2.664, C14 2.560

Double bonds: C6=C16, O7=C14

SMILES: CC(=O)O[C@@H]1C[C@H]1/C=C\C(F)F

Atoms in the order of the SMILES: C9, C14, O7, O22, C10, C19, C17, C16, C6, C5, F11, F18